## Geometry (calculated, isolated molecules, Å, at the energy minimum)

22
C6H8BNO6
O -0.3808 -1.2300 0.9169
H -3.1586 -2.7091 0.0419
C 0.6860 0.4528 -0.6022
H -1.5469 -3.4274 0.3213
B 2.2191 0.3145 -0.9985
O -1.2545 1.2040 2.3318
H 3.8643 -0.6474 -0.6633
H 0.1137 -0.1126 -1.3428
H -2.4444 -2.7432 1.6700
O 0.4171 2.6265 -1.6631
C 0.2116 1.8809 -0.7302
C 0.2674 0.0309 0.8067
N -0.4695 2.2190 0.4159
C -1.6141 -1.2989 0.3696
H 2.1379 1.7573 -2.2702
O 2.7668 1.0908 -1.9601
C -0.6114 1.1782 1.3194
H 1.1268 -0.0569 1.4685
C -2.2366 -2.6371 0.6067
O -2.1154 -0.3755 -0.2193
O 2.9576 -0.6216 -0.3487
H -0.9360 3.1047 0.5297

Structure: CC(=O)O[C@@H]1C(=O)NC(=O)[C@H]1B(O)O

18
C6H6BrNO4
C -0.3330 -0.6276 -0.7232
H 2.3709 0.6685 -2.1176
O 0.5862 0.7546 1.2879
H -0.7363 -1.4351 -1.3306
C -0.4793 -0.6583 2.9283
O -0.6970 -0.9518 0.6049
N 1.4425 0.4517 -1.7906
C -0.1184 -0.1824 1.5599
C 1.1847 -0.6016 -0.9365
H -1.5612 -0.6833 3.0364
O 0.3879 2.2843 -2.6950
H -1.0564 1.4072 -0.4337
C -0.8149 0.7242 -1.2405
H -0.0392 0.0029 3.6654
H -0.1075 -1.6719 3.0619
C 0.3676 1.2927 -2.0222
Br -2.3817 0.6056 -2.3574
O 1.9849 -1.3797 -0.4975

Structure: CC(=O)O[C@@H]1C(=O)NC(=O)[C@H]1Br

21
C7H9NO4
O -1.6755 1.9057 1.0525
H 0.6144 -0.3028 3.7610
N -1.8404 0.9817 -1.0549
C -0.0509 -0.7110 1.7911
H 2.3189 -0.2967 -1.6400
O -1.4668 -0.1986 -2.9903
O -1.0714 -1.1072 1.2923
C -1.2087 1.2912 0.1321
O 0.7314 0.2268 1.2063
C -1.1056 0.1691 -1.9031
H 0.8614 1.6381 -0.1926
H 0.1188 -1.1871 -0.8708
H 1.4992 1.0134 -2.4970
H -2.7890 1.2560 -1.2541
C 0.2119 -0.1568 -1.2152
H 1.5320 -1.5525 2.9318
C 0.5313 -1.1575 3.0936
C 0.2252 0.7736 -0.0025
H 1.2714 -0.6543 -3.0207
H -0.1070 -1.9159 3.5310
C 1.3995 -0.0153 -2.1505

Structure: CC(=O)O[C@@H]1C(=O)NC(=O)[C@H]1C

19
C7H6N2O4
H -2.7777 -0.0832 1.6693
C 2.4336 1.6384 -0.0413
C -0.6423 -1.4293 -0.4671
C -0.7307 0.0403 -0.9408
C -1.7133 0.6950 0.0422
O 0.4993 0.7298 -1.0340
O -1.5876 -2.4156 1.5646
N 1.8057 -2.2880 -0.1879
O -2.0509 1.8451 0.0401
O 0.6242 0.6329 1.1987
C 1.1165 0.9682 0.1544
H 2.7806 2.0274 0.9087
H 2.3510 2.4299 -0.7807
H 3.1398 0.8961 -0.4109
H -1.1536 0.1015 -1.9395
H -1.1390 -2.0773 -1.1912
C 0.7127 -1.9267 -0.2851
N -2.1783 -0.2951 0.8873
C -1.4899 -1.4895 0.8129

Structure: CC(=O)O[C@@H]1C(=O)NC(=O)[C@@H]1C#N

19
C7H6N2O4
H -0.4486 -0.5288 1.8559
O 0.3992 0.9634 0.8437
C 1.0107 1.3408 -0.3089
N 0.0744 -2.3054 -0.3950
C 0.7997 -1.4158 0.3744
H 0.4768 -3.1486 -0.7729
H 0.9814 3.3896 0.2562
H 2.0561 2.9944 -1.1146
H -1.3499 0.2050 -0.9245
C -2.6752 -0.3720 0.5873
O -2.0016 -2.5088 -1.3675
C -1.2051 -1.8984 -0.7148
N -3.6657 -0.2568 1.1710
O 0.9854 0.6570 -1.2984
H 2.5032 2.5604 0.5523
C -1.3965 -0.5031 -0.0978
C 1.6811 2.6651 -0.1529
O 1.9529 -1.5133 0.6849
C -0.1783 -0.3247 0.8216

Structure: CC(=O)O[C@@H]1C(=O)NC(=O)[C@H]1C#N

21
C7H7NO6
O -1.1181 -0.3792 1.0229
O 1.6565 1.4947 -2.0954
H -0.0637 -3.4709 1.0491
C -1.5437 0.5660 -1.1794
C -0.5239 -2.6000 1.5005
O 1.4147 0.3495 1.9386
H -1.6241 1.5162 0.7404
H -1.5624 -2.7984 1.7529
C -0.9923 0.7899 0.2380
C 1.5758 0.7547 0.8219
H 0.0025 -2.3285 2.4141
O -2.6070 0.0973 -1.4675
C -0.4373 -1.4477 0.5596
H 2.6856 1.1068 -0.6782
C 0.6197 1.2964 -1.5002
N -0.5898 1.0257 -2.0783
C 0.4268 1.3483 0.0057
O 0.1683 -1.4097 -0.4835
H -0.6850 0.8848 -3.0719
O 2.7710 0.7934 0.2434
H 0.4265 2.4107 0.2671

Structure: CC(=O)O[C@@H]1C(=O)NC(=O)[C@@H]1C(=O)O